Deprotonation enthalpies, computed (isolated molecules, 298.15 K, ±2 kJ/mol)

CC(CCC=O)Cc1ccccc1

ion formed: atom; deprotonation enthalpy (kJ/mol)
CC(C[CH-]C=O)Cc1ccccc1: C; 1494

CCc1cccc(C(=O)OCOC(C)=O)c1

[CH2-]C(=O)OCOC(=O)c1cccc(CC)c1: C; 1516

CSCC(=O)CC=O

CSCC(=O)[CH-]C=O: C; 1399
CS[CH-]C(=O)CC=O: C; 1449